Proton affinities, calculated (gas phase, 298.15 K, ±0.5 kcal/mol)

CSC=CC[N+](=O)[O-]

ion formed: atom; proton affinity (kcal/mol)
C[SH+]C=CC[N+](=O)[O-]: S; 194.2

CSCC=CBr

C[SH+]CC=CBr: S; 201.0

CSCC=CC(=O)O

C[SH+]CC=CC(=O)O: S; 204.1
CSCC=CC(O)=[OH+]: O; 204.0